Conformers (calculated, isolated molecules, atoms numbered as in the SMILES, hydrogens last, from a machine-learned potential, ±0.004 eV):

C=C[C@@H](O/C=C/C(C)(C)C)C(C)C:

| conformer | shape | ΔE (eV) |
| --- | --- | --- |
| 1 | C1-C2-C3-O4 -4°; C2-C3-O4-C5 -83°; C3-O4-C5-C6 8°; C5-C6-C7-C8 118°; C2-C3-C11-C12 -66° | 0.000 |
| 2 | C1-C2-C3-O4 140°; C2-C3-O4-C5 -75°; C3-O4-C5-C6 0°; C5-C6-C7-C8 -2°; C2-C3-C11-C12 -56° | 0.011 |
| 3 | C1-C2-C3-O4 119°; C2-C3-O4-C5 -70°; C3-O4-C5-C6 166°; C5-C6-C7-C8 121°; C2-C3-C11-C12 58° | 0.020 |
| 4 | C1-C2-C3-O4 134°; C2-C3-O4-C5 -157°; C3-O4-C5-C6 0°; C5-C6-C7-C8 -122°; C2-C3-C11-C12 -52° | 0.042 |

C=C[C@@H](O/C=C/C(C)(C)C)N(C)C:

| conformer | shape | ΔE (eV) |
| --- | --- | --- |
| 1 | C1-C2-C3-O4 1°; C2-C3-O4-C5 -86°; C3-O4-C5-C6 12°; C5-C6-C7-C8 -2°; C2-C3-N11-C12 170° | 0.000 |
| 2 | C1-C2-C3-O4 0°; C2-C3-O4-C5 -81°; C3-O4-C5-C6 177°; C5-C6-C7-C8 122°; C2-C3-N11-C12 -63° | 0.024 |
| 3 | C1-C2-C3-O4 137°; C2-C3-O4-C5 -173°; C3-O4-C5-C6 170°; C5-C6-C7-C8 -1°; C2-C3-N11-C12 73° | 0.073 |
| 4 | C1-C2-C3-O4 137°; C2-C3-O4-C5 -162°; C3-O4-C5-C6 -6°; C5-C6-C7-C8 120°; C2-C3-N11-C12 74° | 0.087 |
| 5 | C1-C2-C3-O4 9°; C2-C3-O4-C5 -130°; C3-O4-C5-C6 -3°; C5-C6-C7-C8 122°; C2-C3-N11-C12 170° | 0.091 |

C=C[C@@H](O/C=C/C(C)(C)C)Oc1ccccc1:

| conformer | shape | ΔE (eV) |
| --- | --- | --- |
| 1 | C1-C2-C3-O4 -134°; C2-C3-O4-C5 64°; C3-O4-C5-C6 171°; C5-C6-C7-C8 121°; C2-C3-O11-C12 165° | 0.000 |
| 2 | C1-C2-C3-O4 14°; C2-C3-O4-C5 69°; C3-O4-C5-C6 -176°; C5-C6-C7-C8 0°; C2-C3-O11-C12 164° | 0.004 |
| 3 | C1-C2-C3-O4 15°; C2-C3-O4-C5 70°; C3-O4-C5-C6 169°; C5-C6-C7-C8 119°; C2-C3-O11-C12 165° | 0.007 |
| 4 | C1-C2-C3-O4 119°; C2-C3-O4-C5 -167°; C3-O4-C5-C6 -4°; C5-C6-C7-C8 -121°; C2-C3-O11-C12 102° | 0.037 |
| 5 | C1-C2-C3-O4 124°; C2-C3-O4-C5 -90°; C3-O4-C5-C6 8°; C5-C6-C7-C8 0°; C2-C3-O11-C12 165° | 0.040 |

C=C[C@@H](O/C=C\C(C)(C)C)Oc1ccccc1:

| conformer | shape | ΔE (eV) |
| --- | --- | --- |
| 1 | C1-C2-C3-O4 -134°; C2-C3-O4-C5 64°; C3-O4-C5-C6 166°; C5-C6-C7-C8 -130°; C2-C3-O11-C12 167° | 0.000 |
| 2 | C1-C2-C3-O4 15°; C2-C3-O4-C5 69°; C3-O4-C5-C6 176°; C5-C6-C7-C8 113°; C2-C3-O11-C12 166° | 0.014 |
| 3 | C1-C2-C3-O4 16°; C2-C3-O4-C5 66°; C3-O4-C5-C6 179°; C5-C6-C7-C8 180°; C2-C3-O11-C12 164° | 0.024 |
| 4 | C1-C2-C3-O4 117°; C2-C3-O4-C5 -87°; C3-O4-C5-C6 -156°; C5-C6-C7-C8 -128°; C2-C3-O11-C12 170° | 0.047 |
| 5 | C1-C2-C3-O4 -133°; C2-C3-O4-C5 -170°; C3-O4-C5-C6 -157°; C5-C6-C7-C8 -61°; C2-C3-O11-C12 126° | 0.056 |

C=C[C@@H](O/C=C/C(C)(C)C)c1ccc(C#N)cc1:

| conformer | shape | ΔE (eV) |
| --- | --- | --- |
| 1 | C1-C2-C3-O4 124°; C2-C3-O4-C5 -167°; C3-O4-C5-C6 -2°; C5-C6-C7-C8 121°; C2-C3-C11-C12 87° | 0.000 |
| 2 | C1-C2-C3-O4 -1°; C2-C3-O4-C5 -167°; C3-O4-C5-C6 -3°; C5-C6-C7-C8 -123°; C2-C3-C11-C12 92° | 0.000 |
| 3 | C1-C2-C3-O4 -5°; C2-C3-O4-C5 -82°; C3-O4-C5-C6 8°; C5-C6-C7-C8 122°; C2-C3-C11-C12 121° | 0.053 |
| 4 | C1-C2-C3-O4 122°; C2-C3-O4-C5 -68°; C3-O4-C5-C6 173°; C5-C6-C7-C8 2°; C2-C3-C11-C12 64° | 0.057 |
| 5 | C1-C2-C3-O4 124°; C2-C3-O4-C5 -171°; C3-O4-C5-C6 -154°; C5-C6-C7-C8 122°; C2-C3-C11-C12 88° | 0.059 |

C=C[C@@H](O/C=C\C(C)(C)C)c1ccc(C#N)cc1:

| conformer | shape | ΔE (eV) |
| --- | --- | --- |
| 1 | C1-C2-C3-O4 -1°; C2-C3-O4-C5 -173°; C3-O4-C5-C6 -172°; C5-C6-C7-C8 176°; C2-C3-C11-C12 96° | 0.000 |
| 2 | C1-C2-C3-O4 123°; C2-C3-O4-C5 -170°; C3-O4-C5-C6 -172°; C5-C6-C7-C8 177°; C2-C3-C11-C12 -96° | 0.009 |
| 3 | C1-C2-C3-O4 124°; C2-C3-O4-C5 -169°; C3-O4-C5-C6 -174°; C5-C6-C7-C8 179°; C2-C3-C11-C12 -97° | 0.009 |
| 4 | C1-C2-C3-O4 -5°; C2-C3-O4-C5 -77°; C3-O4-C5-C6 175°; C5-C6-C7-C8 62°; C2-C3-C11-C12 121° | 0.022 |
| 5 | C1-C2-C3-O4 123°; C2-C3-O4-C5 -70°; C3-O4-C5-C6 171°; C5-C6-C7-C8 1°; C2-C3-C11-C12 68° | 0.039 |